Bond lengths and angles, computed (isolated molecules, atoms numbered as in the SMILES, hydrogens last)

CC[C@H]1C[C@H]2[C@@]3(CO/C=N\O)CCC[C@@H](N)[C@@H]3S[C@@]12SC

bond: length (Å)
- C1-C2: 1.522
- C2-C3: 1.512
- C3-C4: 1.546
- C4-C5: 1.546
- C5-C6: 1.523
- C6-C7: 1.534
- C7-O8: 1.433
- O8-C9: 1.339
- C9=N10: 1.274
- N10-O11: 1.408
- C6-C12: 1.530
- C12-C13: 1.532
- C13-C14: 1.530
- C14-C15: 1.531
- C15-N16: 1.461
- C15-C17: 1.517
- C17-S18: 1.823
- S18-C19: 1.829
- C19-S20: 1.809
- S20-C21: 1.803
- C19-C3: 1.558
- C19-C5: 1.562
- C17-C6: 1.534
- C1-H22: 1.091
- C1-H23: 1.089
- C1-H24: 1.090
- C2-H25: 1.093
- C2-H26: 1.092
- C3-H27: 1.092
- C4-H28: 1.090
- C4-H29: 1.088
- C5-H30: 1.090
- C7-H31: 1.086
- C7-H32: 1.090
- C9-H33: 1.082
- O11-H34: 0.959
- C12-H35: 1.090
- C12-H36: 1.093
- C13-H37: 1.092
- C13-H38: 1.090
- C14-H39: 1.093
- C14-H40: 1.093
- C15-H41: 1.097
- N16-H42: 1.013
- N16-H43: 1.012
- C17-H44: 1.093
- C21-H45: 1.088
- C21-H46: 1.089
- C21-H47: 1.087

angle: value (degrees)
- C1-C2-C3: 112.6
- C2-C3-C4: 118.9
- C2-C3-C19: 120.1
- C4-C3-C19: 88.8
- C3-C4-C5: 90.0
- C4-C5-C6: 120.1
- C4-C5-C19: 88.7
- C6-C5-C19: 110.5
- C5-C6-C7: 107.4
- C5-C6-C12: 115.6
- C5-C6-C17: 104.2
- C7-C6-C12: 110.2
- C7-C6-C17: 111.8
- C12-C6-C17: 107.6

CC[C@H]1C[C@H]2C[C@H]3CCC[C@@H]3[C@H](C(=O)Nc3ccccc3)[C@H]2O1

bond: length (Å)
- C1-C2: 1.522
- C2-C3: 1.513
- C3-C4: 1.547
- C4-C5: 1.535
- C5-C6: 1.532
- C6-C7: 1.514
- C7-C8: 1.529
- C8-C9: 1.551
- C9-C10: 1.544
- C10-C11: 1.526
- C11-C12: 1.531
- C12-C13: 1.518
- C13=O14: 1.219
- C13-N15: 1.369
- N15-C16: 1.406
- C16:C17: 1.395
- C17:C18: 1.392
- C18:C19: 1.389
- C19:C20: 1.391
- C20:C21: 1.386
- C12-C22: 1.528
- C22-O23: 1.422
- O23-C3: 1.431
- C22-C5: 1.531
- C11-C7: 1.525
- C21:C16: 1.397
- C1-H24: 1.088
- C1-H25: 1.090
- C1-H26: 1.090
- C2-H27: 1.092
- C2-H28: 1.091
- C3-H29: 1.097
- C4-H30: 1.091
- C4-H31: 1.089
- C5-H32: 1.089
- C6-H33: 1.095
- C6-H34: 1.093
- C7-H35: 1.095
- C8-H36: 1.089
- C8-H37: 1.092
- C9-H38: 1.088
- C9-H39: 1.089
- C10-H40: 1.092
- C10-H41: 1.091
- C11-H42: 1.096
- C12-H43: 1.094
- N15-H44: 1.005
- C17-H45: 1.076
- C18-H46: 1.081
- C19-H47: 1.080
- C20-H48: 1.081
- C21-H49: 1.083
- C22-H50: 1.099

angle: value (degrees)
- C1-C2-C3: 112.1
- C2-C3-C4: 115.3
- C2-C3-O23: 108.6
- C4-C3-O23: 106.0
- C3-C4-C5: 104.2
- C4-C5-C6: 111.3
- C4-C5-C22: 100.6
- C6-C5-C22: 112.5
- C5-C6-C7: 111.3
- C6-C7-C8: 116.9
- C6-C7-C11: 110.2
- C8-C7-C11: 102.4
- C7-C8-C9: 105.3
- C8-C9-C10: 105.9

CC[C@H]1C[C@H]2C[C@H]3CCC[C@@H]3[C@@H](C(=O)Nc3ccccc3)[C@@H]2O1

bond: length (Å)
- C1-C2: 1.521
- C2-C3: 1.515
- C3-C4: 1.538
- C4-C5: 1.521
- C5-C6: 1.518
- C6-C7: 1.523
- C7-C8: 1.524
- C8-C9: 1.548
- C9-C10: 1.549
- C10-C11: 1.527
- C11-C12: 1.526
- C12-C13: 1.529
- C13=O14: 1.218
- C13-N15: 1.366
- N15-C16: 1.404
- C16:C17: 1.396
- C17:C18: 1.392
- C18:C19: 1.389
- C19:C20: 1.391
- C20:C21: 1.386
- C12-C22: 1.524
- C22-O23: 1.425
- O23-C3: 1.449
- C22-C5: 1.517
- C11-C7: 1.533
- C21:C16: 1.398
- C1-H24: 1.088
- C1-H25: 1.091
- C1-H26: 1.089
- C2-H27: 1.093
- C2-H28: 1.093
- C3-H29: 1.093
- C4-H30: 1.093
- C4-H31: 1.088
- C5-H32: 1.096
- C6-H33: 1.092
- C6-H34: 1.095
- C7-H35: 1.099
- C8-H36: 1.089
- C8-H37: 1.092
- C9-H38: 1.089
- C9-H39: 1.088
- C10-H40: 1.093
- C10-H41: 1.086
- C11-H42: 1.097
- C12-H43: 1.096
- N15-H44: 1.010
- C17-H45: 1.076
- C18-H46: 1.081
- C19-H47: 1.080
- C20-H48: 1.081
- C21-H49: 1.083
- C22-H50: 1.101

angle: value (degrees)
- C1-C2-C3: 112.9
- C2-C3-C4: 114.2
- C2-C3-O23: 110.1
- C4-C3-O23: 106.0
- C3-C4-C5: 102.4
- C4-C5-C6: 121.3
- C4-C5-C22: 99.9
- C6-C5-C22: 111.4
- C5-C6-C7: 106.3
- C6-C7-C8: 118.6
- C6-C7-C11: 113.2
- C8-C7-C11: 101.9
- C7-C8-C9: 104.1
- C8-C9-C10: 106.0

CC[C@H]1C[C@H]2C[C@@H]3CCC[C@@H]3[C@@H](C(=O)Nc3ccccc3)[C@@H]2O1

bond: length (Å)
- C1-C2: 1.521
- C2-C3: 1.515
- C3-C4: 1.536
- C4-C5: 1.521
- C5-C6: 1.512
- C6-C7: 1.531
- C7-C8: 1.528
- C8-C9: 1.529
- C9-C10: 1.546
- C10-C11: 1.548
- C11-C12: 1.539
- C12-C13: 1.533
- C13=O14: 1.218
- C13-N15: 1.365
- N15-C16: 1.403
- C16:C17: 1.398
- C17:C18: 1.386
- C18:C19: 1.392
- C19:C20: 1.389
- C20:C21: 1.392
- C12-C22: 1.517
- C22-O23: 1.427
- O23-C3: 1.449
- C22-C5: 1.513
- C11-C7: 1.547
- C21:C16: 1.396
- C1-H24: 1.089
- C1-H25: 1.089
- C1-H26: 1.091
- C2-H27: 1.093
- C2-H28: 1.093
- C3-H29: 1.093
- C4-H30: 1.088
- C4-H31: 1.093
- C5-H32: 1.095
- C6-H33: 1.094
- C6-H34: 1.092
- C7-H35: 1.095
- C8-H36: 1.090
- C8-H37: 1.093
- C9-H38: 1.089
- C9-H39: 1.091
- C10-H40: 1.089
- C10-H41: 1.088
- C11-H42: 1.090
- C12-H43: 1.096
- N15-H44: 1.011
- C17-H45: 1.083
- C18-H46: 1.081
- C19-H47: 1.080
- C20-H48: 1.081
- C21-H49: 1.076
- C22-H50: 1.101

angle: value (degrees)
- C1-C2-C3: 112.8
- C2-C3-C4: 114.3
- C2-C3-O23: 110.0
- C4-C3-O23: 105.9
- C3-C4-C5: 102.4
- C4-C5-C6: 120.1
- C4-C5-C22: 100.2
- C6-C5-C22: 110.0
- C5-C6-C7: 109.9
- C6-C7-C8: 115.9
- C6-C7-C11: 116.0
- C8-C7-C11: 103.2
- C7-C8-C9: 102.5
- C8-C9-C10: 105.1

CC[C@H]1C[C@H]2CCC[C@]23[C@@H](N1)[C@@H](C(=O)O)[C@H]3OC

bond: length (Å)
- C1-C2: 1.523
- C2-C3: 1.523
- C3-C4: 1.577
- C4-C5: 1.519
- C5-C6: 1.518
- C6-C7: 1.564
- C7-C8: 1.565
- C8-C9: 1.536
- C9-C10: 1.513
- C10-N11: 1.438
- C10-C12: 1.535
- C12-C13: 1.498
- C13=O14: 1.204
- C13-O15: 1.351
- C12-C16: 1.612
- C16-O17: 1.385
- O17-C18: 1.418
- N11-C3: 1.507
- C9-C5: 1.524
- C16-C9: 1.565
- C1-H19: 1.089
- C1-H20: 1.091
- C1-H21: 1.089
- C2-H22: 1.094
- C2-H23: 1.090
- C3-H24: 1.094
- C4-H25: 1.094
- C4-H26: 1.091
- C5-H27: 1.101
- C6-H28: 1.089
- C6-H29: 1.091
- C7-H30: 1.089
- C7-H31: 1.087
- C8-H32: 1.086
- C8-H33: 1.091
- C10-H34: 1.095
- N11-H35: 1.012
- C12-H36: 1.089
- O15-H37: 0.966
- C16-H38: 1.097
- C18-H39: 1.086
- C18-H40: 1.091
- C18-H41: 1.094

angle: value (degrees)
- C1-C2-C3: 113.8
- C2-C3-C4: 110.9
- C2-C3-N11: 108.3
- C4-C3-N11: 115.7
- C3-C4-C5: 108.5
- C4-C5-C6: 131.1
- C4-C5-C9: 112.2
- C6-C5-C9: 102.7
- C5-C6-C7: 99.9
- C6-C7-C8: 107.4
- C7-C8-C9: 100.6
- C8-C9-C10: 129.5
- C8-C9-C5: 98.4
- C8-C9-C16: 108.0